# Calculated bonds broken and formed (isolated molecules, 298.15 K, bond dissociation enthalpies in kcal/mol, from a machine-learned potential, ±0.5 kcal/mol)

C=C(C)C(=O)CC=O + ClCl → O=CCCl + C=C(C)C(=O)Cl
Broken: C-C in C=C(C)C(=O)CC=O 75.2, Cl-Cl in ClCl 57.8
Formed: C-Cl in O=CCCl 74.6, C-Cl in C=C(C)C(=O)Cl 83.4
ΔH = 133.0 - 158.0 = -25.0 kcal/mol